Computed electron affinities of radicals (isolated molecules, 298.15 K, from a machine-learned potential, ±1.8 kJ/mol)

radical,anion,electron affinity (kJ/mol)
C=C([O])CB(O)O,C=C([O-])CB(O)O,230
C=C(O)CB([O])O,C=C(O)CB([O-])O,375